Tautomers (computed, isolated molecules, 298.15 K, ±2 kJ/mol):

tautomer A                     tautomer B                     ΔH (A to B) (kJ/mol)  ΔG (A to B) (kJ/mol)  B at equilibrium (%)
CC(=O)C(NC(=O)c1ccccc1)C(=O)O  CC(O)=C(NC(=O)c1ccccc1)C(=O)O  13                    15                    <1
CC(=O)C(NC(=O)c1ccccc1)C(=O)O  C=C(O)C(N=C(O)c1ccccc1)C(=O)O  104                   109                   <1
CC(=O)C(NC(=O)c1ccccc1)C(=O)O  CC(=O)C(N=C(O)c1ccccc1)=C(O)O  81                    83                    <1
CC(=O)C(NC(=O)c1ccccc1)C(=O)O  CC(=O)C(NC(=O)c1ccccc1)=C(O)O  42                    45                    <1
CCCN(C)C(=O)COC(C)=O           CCCN(C)C(O)=COC(C)=O           100                   97                    <1
CCCN(C)C(=O)COC(C)=O           C=C(O)OC=C(O)N(C)CCC           211                   213                   <1
CCCN(C)C(=O)COC(C)=O           C=C(O)OCC(=O)N(C)CCC           108                   109                   <1
CS(=O)(=O)CC(=O)CF             CS(=O)(=O)CC(O)=CF             31                    34                    <1
CS(=O)(=O)CC(=O)CF             CS(=O)(=O)C=C(O)CF             10                    12                    <1
Cc1nnc(N)nc1N                  Cc1n[nH]c(=N)nc1N              39                    38                    <1
Cc1nnc(N)nc1N                  Cc1nnc(=N)[nH]c1N              111                   109                   <1
Cc1nnc(N)nc1N                  Cc1n[nH]c(N)nc1=N              37                    36                    <1
Cc1nnc(N)nc1N                  Cc1n[nH]c(=N)[nH]c1=N          55                    54                    <1
C[Si](C)(C)C=CC(=O)CC(=O)O     C[Si](C)(C)C=CC(O)=CC(=O)O     -13                   -10                   98
O=C(Cc1ccco1)C(O)Oc1ccccc1     OC(=Cc1ccco1)C(O)Oc1ccccc1     23                    24                    <1
O=C(Cc1ccco1)C(O)Oc1ccccc1     O=C(Oc1ccccc1)C(O)Cc1ccco1     -44                   -45                   >99
O=C(Cc1ccco1)C(O)Oc1ccccc1     OC(Cc1ccco1)=C(O)Oc1ccccc1     51                    51                    <1
Sc1cccc(CCc2ccccc2)c1          SC1=CC(=CCc2ccccc2)C=CC1       108                   107                   <1
Sc1cccc(CCc2ccccc2)c1          SC1=CC=CC(=CCc2ccccc2)C1       119                   117                   <1
Sc1cccc(CCc2ccccc2)c1          S=C1C=C(CCc2ccccc2)C=CC1       101                   101                   <1
Sc1cccc(CCc2ccccc2)c1          SC1=CC(=CCc2ccccc2)CC=C1       125                   122                   <1
O=C=CCc1cccs1                  OC#CCc1cccs1                   129                   124                   <1